Conformers of CO[C@@H]1CO[C@@H](ON=O)C1 (calculated, gas phase, atoms numbered as in the SMILES, hydrogens last, machine-learned potential, ±0.004 eV)

conformer  shape                                                  ΔE (eV)
1          C1-O2-C3-C4 -79°; O5-C6-O7-N8 -84°; C6-O7-N8-O9 175°   0.000
2          C1-O2-C3-C4 -173°; O5-C6-O7-N8 -84°; C6-O7-N8-O9 174°  0.005